## Reaction enthalpies from bond strengths (calculated, gas phase, 298.15 K, bond dissociation enthalpies in kJ/mol, machine-learned potential, ±2 kJ/mol)

NCC(=O)NCC(=O)O + N → NC(=O)O + CNC(=O)CN; broken C-C in NCC(=O)NCC(=O)O 357.8, N-H in N 448.6; formed C-N in NC(=O)O 435.2, C-H in CNC(=O)CN 389.6; ΔH 806.4 - 824.8 = -18.4 kJ/mol

CSc1ccc(C(=O)O)s1 + O → O=C(O)c1ccc(O)s1 + CS; broken C-S in CSc1ccc(C(=O)O)s1 378.0, O-H in O 496.4; formed C-O in O=C(O)c1ccc(O)s1 466.7, S-H in CS 360.3; ΔH 874.4 - 827.0 = 47.4 kJ/mol